## Isomers of C7H12S2, calculated (gas phase, 298.15 K, machine-learned potential, ±0.008 eV)

isomer	enthalpy above the lowest of these (eV)
CS/C=C(/SC)C1CC1	0.000
CS/C=C(\SC)C1CC1	0.017